Computed vibrations (gas phase, harmonic)

**C#C[C@]1(SCC[P@@](C)c2nc(OC(F)(F)F)no2)C[C@@H](C)OCN1, C13H17F3N3O3PS**

Vibrational wavenumbers, cm⁻¹: 5, 14, 18, 25, 35, 58, 65, 80, 95, 120, 127, 136, 147, 167, 178, 188, 204, 226, 236, 245, 276, 297, 313, 324, 339, 345, 376, 387, 415, 418, 448, 450, 459, 477, 500, 563, 580, 615, 623, 654, 665, 686, 704, 714, 720, 738, 752, 756, 766, 802, 829, 838, 899, 907, 911, 915, 928, 937, 947, 955, 1008, 1010, 1054, 1070, 1072, 1073, 1115, 1134, 1148, 1165, 1180, 1205, 1223, 1231, 1255, 1257, 1276, 1299, 1311, 1315, 1326, 1332, 1336, 1381, 1399, 1411, 1412, 1425, 1463, 1467, 1468, 1471, 1472, 1482, 1492, 1505, 1509, 1527, 1611, 2166, 2985, 3027, 3036, 3040, 3044, 3046, 3062, 3095, 3106, 3120, 3126, 3136, 3136, 3137, 3148, 3455, 3504
Zero-point energy: 8.298 eV
Entropy at 298.15 K (vibrations below 60 cm^-1 counted as 60): 702.6 J/(mol K)
Rotational constants (GHz): 0.652, 0.064, 0.063

**COP(=O)(CC(=O)CC(C)(C)C)OC, C9H19O4P**

Vibrational wavenumbers, cm⁻¹: 24, 28, 46, 76, 92, 107, 111, 128, 135, 162, 172, 227, 230, 237, 261, 284, 284, 309, 336, 348, 397, 401, 408, 458, 462, 485, 575, 635, 736, 775, 823, 836, 852, 899, 924, 948, 956, 964, 966, 1042, 1064, 1070, 1087, 1107, 1169, 1189, 1195, 1202, 1216, 1218, 1230, 1261, 1292, 1297, 1327, 1397, 1401, 1402, 1426, 1444, 1451, 1481, 1484, 1485, 1494, 1499, 1509, 1509, 1511, 1516, 1518, 1524, 1531, 1765, 3001, 3021, 3026, 3030, 3051, 3058, 3062, 3075, 3092, 3098, 3099, 3105, 3126, 3136, 3142, 3148, 3154, 3166, 3172
Zero-point energy: 7.636 eV
Entropy at 298.15 K (vibrations below 60 cm^-1 counted as 60): 566.8 J/(mol K)
Rotational constants (GHz): 1.206, 0.329, 0.314

**NN[C@H]1CC[C@H](NC[C@H]2CCC[C@H](OC(F)(F)F)C2)NC1, C13H25F3N4O**

Vibrational wavenumbers, cm⁻¹: 10, 18, 23, 40, 59, 66, 87, 118, 149, 162, 201, 208, 216, 240, 256, 283, 300, 304, 330, 350, 366, 387, 432, 445, 449, 463, 478, 496, 500, 512, 564, 598, 632, 670, 672, 684, 739, 779, 804, 808, 833, 841, 861, 882, 886, 912, 930, 934, 950, 958, 973, 1000, 1015, 1024, 1048, 1059, 1073, 1082, 1092, 1113, 1122, 1132, 1156, 1161, 1163, 1168, 1176, 1190, 1192, 1222, 1228, 1248, 1256, 1267, 1280, 1288, 1305, 1310, 1321, 1333, 1337, 1340, 1342, 1352, 1361, 1370, 1372, 1384, 1391, 1395, 1398, 1402, 1421, 1423, 1440, 1478, 1486, 1488, 1490, 1493, 1497, 1503, 1507, 1511, 1513, 1523, 1683, 2918, 2926, 2973, 3008, 3014, 3028, 3033, 3037, 3039, 3040, 3041, 3068, 3070, 3084, 3089, 3090, 3096, 3097, 3098, 3103, 3456, 3511, 3520, 3537, 3568
Zero-point energy: 10.925 eV
Entropy at 298.15 K (vibrations below 60 cm^-1 counted as 60): 619.3 J/(mol K)
Rotational constants (GHz): 0.434, 0.129, 0.115

**NN[C@H]1CC[C@H](NC[C@H]2CCC[C@@H](OC(F)(F)F)C2)NC1, C13H25F3N4O**

Vibrational wavenumbers, cm⁻¹: 11, 32, 38, 52, 74, 87, 109, 122, 142, 154, 193, 203, 230, 251, 257, 280, 300, 312, 320, 343, 352, 370, 402, 422, 440, 469, 483, 496, 518, 535, 562, 620, 630, 647, 714, 720, 734, 779, 797, 812, 817, 837, 867, 870, 896, 903, 924, 943, 954, 966, 981, 984, 1005, 1020, 1038, 1054, 1075, 1077, 1093, 1104, 1124, 1141, 1152, 1161, 1177, 1178, 1180, 1194, 1199, 1210, 1223, 1231, 1250, 1277, 1287, 1297, 1299, 1305, 1310, 1310, 1318, 1339, 1340, 1351, 1362, 1371, 1378, 1384, 1392, 1397, 1403, 1405, 1412, 1426, 1429, 1477, 1486, 1491, 1496, 1497, 1500, 1501, 1507, 1513, 1517, 1521, 1674, 2923, 2975, 2984, 2999, 3019, 3019, 3023, 3035, 3037, 3054, 3057, 3065, 3067, 3068, 3085, 3087, 3092, 3100, 3109, 3115, 3466, 3488, 3516, 3550, 3583
Zero-point energy: 10.931 eV
Entropy at 298.15 K (vibrations below 60 cm^-1 counted as 60): 614.1 J/(mol K)
Rotational constants (GHz): 0.495, 0.131, 0.109

**NN[C@H]1CC[C@H](NC[C@@H]2CCC[C@@H](OC(F)(F)F)C2)NC1, C13H25F3N4O**

Vibrational wavenumbers, cm⁻¹: 12, 18, 23, 38, 50, 77, 93, 106, 139, 142, 178, 193, 205, 219, 244, 257, 286, 311, 322, 354, 397, 412, 437, 448, 455, 484, 494, 509, 532, 572, 588, 601, 633, 649, 656, 717, 771, 788, 800, 821, 834, 849, 855, 872, 884, 900, 921, 930, 944, 971, 977, 994, 1008, 1029, 1038, 1057, 1069, 1078, 1089, 1117, 1124, 1129, 1140, 1145, 1162, 1167, 1172, 1179, 1183, 1213, 1226, 1245, 1260, 1263, 1272, 1278, 1299, 1311, 1314, 1328, 1335, 1344, 1348, 1349, 1365, 1370, 1375, 1382, 1392, 1396, 1404, 1407, 1414, 1421, 1432, 1477, 1482, 1485, 1486, 1497, 1498, 1500, 1506, 1508, 1515, 1518, 1670, 2934, 2941, 2944, 2998, 3010, 3024, 3029, 3034, 3041, 3042, 3048, 3073, 3083, 3085, 3086, 3089, 3095, 3097, 3100, 3116, 3446, 3462, 3501, 3529, 3581
Zero-point energy: 10.918 eV
Entropy at 298.15 K (vibrations below 60 cm^-1 counted as 60): 620.9 J/(mol K)
Rotational constants (GHz): 0.905, 0.088, 0.085

**CC[C@H]1CCC[C@@H](O[C@H]2CSCC[C@H]2[Si](C)(C)C)NC1, C16H33NOSSi**

Vibrational wavenumbers, cm⁻¹: 12, 30, 48, 57, 71, 93, 102, 118, 123, 142, 147, 158, 166, 178, 184, 197, 204, 212, 220, 242, 246, 274, 288, 300, 311, 330, 368, 376, 414, 423, 435, 441, 507, 553, 601, 632, 649, 668, 676, 679, 696, 697, 700, 713, 741, 750, 769, 786, 793, 824, 841, 852, 857, 862, 874, 884, 897, 913, 925, 976, 985, 993, 1001, 1019, 1032, 1040, 1042, 1068, 1079, 1084, 1103, 1121, 1149, 1154, 1185, 1207, 1212, 1220, 1241, 1247, 1251, 1276, 1281, 1284, 1284, 1291, 1294, 1316, 1317, 1323, 1331, 1349, 1358, 1368, 1376, 1382, 1384, 1390, 1394, 1402, 1414, 1416, 1426, 1455, 1461, 1462, 1467, 1468, 1473, 1473, 1478, 1480, 1484, 1487, 1493, 1501, 1508, 1511, 1514, 1520, 2950, 2983, 2990, 3004, 3018, 3023, 3023, 3024, 3028, 3028, 3030, 3032, 3037, 3041, 3046, 3054, 3060, 3068, 3082, 3084, 3096, 3101, 3102, 3102, 3104, 3105, 3106, 3106, 3106, 3112, 3114, 3125, 3573
Zero-point energy: 12.895 eV
Entropy at 298.15 K (vibrations below 60 cm^-1 counted as 60): 678.2 J/(mol K)
Rotational constants (GHz): 0.378, 0.200, 0.150